Calculated positions (Å) and forces (eV/Å, ±0.009), distorted molecules. Atoms in the order of the SMILES, hydrogens last

C#CC/C=C/NC(C)=O

Energy above the relaxed shape: 0.352 eV

C1: at (-2.674, 2.552, -0.613); force (3.608, -0.584, -1.424)
C2: at (-1.544, 2.381, -1.082); force (-2.740, 0.376, 0.782)
C3: at (-0.240, 2.188, -1.709); force (1.047, 0.415, 2.037)
C4: at (0.549, 1.027, -1.101); force (-0.222, -0.081, -0.233)
C5: at (0.028, 0.206, -0.177); force (2.011, -0.568, -0.330)
N6: at (0.792, -0.894, 0.350); force (-3.005, 1.291, 0.455)
C7: at (0.211, -1.711, 1.312); force (1.455, 0.102, -0.620)
C8: at (1.136, -2.863, 1.696); force (0.361, 2.701, 0.885)
O9: at (-0.884, -1.510, 1.787); force (0.141, -0.141, -0.092)
H10: at (-3.601, 2.667, -0.162); force (-0.983, 0.155, 0.443)
H11: at (-0.340, 2.036, -2.746); force (-0.180, -0.054, -1.301)
H12: at (0.342, 3.127, -1.537); force (-0.336, -0.619, -0.336)
H13: at (1.560, 0.842, -1.507); force (-0.625, 0.203, 0.262)
H14: at (-0.946, 0.341, 0.233); force (-0.420, -0.123, 0.295)
H15: at (1.675, -1.087, -0.035); force (0.893, -0.311, -0.291)
H16: at (1.048, -2.956, 2.753); force (-0.030, -0.367, 0.794)
H17: at (2.182, -2.686, 1.452); force (-0.086, 0.109, -0.125)
H18: at (0.806, -3.703, 1.228); force (-0.892, -2.499, -1.198)

CC(C)(C)/C(=C\CN)C1CC1

Energy above the relaxed shape: 11.180 eV

C1: at (-1.828, -1.091, 0.446); force (7.009, 0.208, -4.958)
C2: at (-0.914, 0.015, 0.826); force (4.327, -0.083, 0.365)
C3: at (-1.740, 1.328, 1.072); force (7.259, -0.998, -12.286)
C4: at (-0.140, -0.249, 2.109); force (-2.747, -3.143, 4.416)
C5: at (0.436, 0.029, -0.205); force (-27.934, 20.548, 4.762)
C6: at (1.319, -0.515, -0.479); force (20.907, -20.282, -2.740)
C7: at (1.505, -2.064, 0.411); force (2.176, 0.994, -9.003)
N8: at (2.626, -1.981, 1.131); force (-2.225, 1.200, 9.884)
C9: at (0.226, 1.399, -1.220); force (0.383, 1.280, 4.689)
C10: at (-0.709, 1.406, -2.398); force (1.630, -1.514, 1.580)
C11: at (0.821, 1.412, -2.513); force (1.447, 0.008, -3.000)
H12: at (-2.292, -0.797, -0.458); force (0.235, 0.172, -2.050)
H13: at (-2.619, -0.988, 0.906); force (-7.423, -0.566, 6.131)
H14: at (-1.278, -1.999, 0.273); force (-0.668, -0.640, 0.483)
H15: at (-2.283, 1.336, 1.808); force (-6.727, -0.551, 7.049)
H16: at (-1.981, 1.577, -0.089); force (-0.985, -0.245, 3.044)
H17: at (-1.038, 2.073, 1.222); force (1.576, 1.639, 0.575)
H18: at (-1.038, -0.200, 2.865); force (1.462, -0.348, -0.523)
H19: at (0.289, -1.397, 2.402); force (-0.932, 3.348, -1.259)
H20: at (0.476, 0.536, 2.541); force (0.508, -0.015, -0.760)
H21: at (1.838, -0.457, -1.335); force (2.481, 0.294, -2.346)
H22: at (1.876, -2.869, -0.424); force (-1.342, 1.764, 1.112)
H23: at (0.564, -2.402, 0.617); force (-1.813, -0.688, 2.009)
H24: at (2.534, -1.134, 1.880); force (0.021, -2.672, -1.688)
H25: at (3.378, -1.672, 0.716); force (4.569, 1.347, -3.592)
H26: at (0.356, 2.404, -0.571); force (-0.416, -2.292, -1.625)
H27: at (-1.394, 0.575, -2.394); force (0.474, -0.598, -0.841)
H28: at (-1.129, 2.281, -2.644); force (-1.701, 3.037, -0.638)
H29: at (1.225, 0.516, -2.984); force (0.101, -0.152, 0.547)
H30: at (1.444, 2.293, -2.912); force (-1.653, -1.053, 0.666)

O=C1OC[C@H](CCO)[C@H]1[C@H]1CO1

Energy above the relaxed shape: 2.478 eV

O1: at (0.237, -3.162, -1.006); force (-0.036, 2.649, 1.851)
C2: at (0.345, -2.263, -0.118); force (-4.381, -0.103, -11.868)
O3: at (0.841, -2.494, 0.918); force (4.037, -1.522, 11.201)
C4: at (0.741, -1.371, 1.910); force (6.825, 1.874, -6.509)
C5: at (0.621, -0.177, 0.884); force (-2.297, 1.600, 2.468)
C6: at (-0.159, 1.031, 1.536); force (1.663, -1.896, 2.213)
C7: at (-0.501, 2.190, 0.704); force (-2.844, 2.335, 2.233)
O8: at (-1.627, 1.964, -0.108); force (-0.149, 0.245, 0.289)
C9: at (-0.053, -0.735, -0.297); force (-0.859, -2.585, -1.215)
C10: at (0.472, -0.269, -1.667); force (-2.703, -0.817, -0.111)
C11: at (-0.452, -0.372, -2.885); force (1.727, 0.908, 1.309)
O12: at (-0.154, 0.889, -2.163); force (-0.257, 0.077, -0.842)
H13: at (0.001, -1.448, 2.494); force (-5.896, -1.072, 4.054)
H14: at (1.676, -1.289, 2.483); force (-0.313, -0.466, -0.386)
H15: at (1.522, 0.214, 0.568); force (2.460, 0.361, -0.273)
H16: at (-1.019, 0.534, 1.984); force (-0.523, 0.540, -0.070)
H17: at (0.447, 1.390, 2.426); force (-0.445, -0.363, -0.915)
H18: at (0.293, 2.566, 0.185); force (2.361, 0.522, -1.881)
H19: at (-0.718, 3.150, 1.386); force (-0.015, -2.188, -1.061)
H20: at (-1.294, 1.628, -0.939); force (0.081, -0.122, -0.520)
H21: at (-1.180, -0.715, -0.194); force (1.149, 0.246, -0.475)
H22: at (1.532, -0.314, -1.796); force (0.540, -0.066, -0.143)
H23: at (0.022, -0.389, -3.881); force (-0.489, -0.122, 0.699)
H24: at (-1.477, -0.712, -2.754); force (0.364, -0.033, -0.047)

N#C[C@](N)(Cc1cccs1)C1CC1

Energy above the relaxed shape: 5.655 eV

N1: at (-0.752, -0.093, 2.471); force (4.413, -1.458, -7.418)
C2: at (-0.104, -0.272, 1.390); force (-6.867, 2.511, 11.778)
C3: at (0.628, -0.300, 0.282); force (5.000, -4.560, -8.619)
N4: at (1.719, 0.661, -0.096); force (-0.090, -0.529, 3.942)
C5: at (-0.223, -0.402, -1.045); force (-3.978, 2.912, 2.975)
C6: at (-1.047, 1.021, -1.001); force (8.815, -2.233, -6.516)
C7: at (-2.037, 1.549, -0.484); force (-9.069, 0.838, 5.334)
C8: at (-2.531, 2.841, -0.910); force (2.399, 0.266, -0.417)
C9: at (-1.611, 3.413, -1.789); force (-1.426, -5.669, 3.069)
S10: at (-0.387, 2.300, -2.106); force (1.082, -0.877, -0.477)
C11: at (1.424, -1.768, 0.177); force (-7.260, 5.339, 1.947)
C12: at (1.872, -2.213, 1.350); force (6.756, -3.753, 8.252)
C13: at (0.627, -2.881, 0.873); force (4.430, -2.139, -3.433)
H14: at (2.383, 0.577, 0.766); force (-1.080, 0.445, -1.979)
H15: at (1.173, 1.479, 0.125); force (0.623, 1.502, -0.358)
H16: at (-1.121, -1.047, -0.878); force (1.226, -0.332, -0.347)
H17: at (0.347, -0.604, -1.946); force (-0.046, 0.313, 0.199)
H18: at (-2.632, 0.907, 0.254); force (0.545, 1.154, -0.892)
H19: at (-3.313, 3.399, -0.456); force (-0.619, 0.030, 0.226)
H20: at (-1.614, 4.323, -2.125); force (0.026, 4.851, -2.047)
H21: at (1.869, -1.943, -0.669); force (2.180, -0.664, -4.554)
H22: at (3.018, -2.795, 1.354); force (-3.485, 1.256, -0.073)
H23: at (1.811, -1.773, 2.442); force (-0.095, -0.081, -2.669)
H24: at (-0.197, -2.798, 1.463); force (-2.264, 0.393, 0.990)
H25: at (0.916, -3.800, 0.300); force (-1.218, 0.483, 1.086)

O=C1NC(=O)[C@H](c2ccccc2)[C@H]1CCl

Energy above the relaxed shape: 3.940 eV

O1: at (1.075, -3.066, 2.242); force (-0.586, 0.023, -0.240)
C2: at (1.033, -2.305, 1.306); force (1.122, 0.483, 0.445)
N3: at (2.103, -2.091, 0.459); force (-3.820, 3.874, -2.216)
C4: at (1.852, -1.077, -0.542); force (-2.371, -1.916, -0.272)
O5: at (2.519, -0.658, -1.445); force (0.571, -0.327, 1.016)
C6: at (0.266, -0.823, -0.415); force (3.051, 3.124, -0.836)
C7: at (0.070, 0.691, -0.583); force (-6.317, -1.871, -2.924)
C8: at (-1.226, 1.061, -1.182); force (0.363, -4.554, -2.027)
C9: at (-1.612, 2.317, -1.433); force (-0.406, 5.612, 1.699)
C10: at (-0.903, 3.355, -0.754); force (5.042, -2.286, 1.407)
C11: at (0.444, 3.025, -0.013); force (-5.020, 3.127, -4.104)
C12: at (0.776, 1.725, -0.181); force (4.800, 0.110, 5.419)
C13: at (-0.002, -1.269, 0.924); force (-4.123, -3.410, 3.129)
C14: at (-1.580, -2.048, 1.164); force (2.375, 3.029, -3.353)
Cl15: at (-1.818, -3.346, 0.005); force (0.192, -0.426, -0.300)
H16: at (2.923, -2.515, 0.505); force (4.328, -2.418, 0.523)
H17: at (-0.271, -1.359, -1.182); force (0.083, -0.266, -0.257)
H18: at (-1.860, 0.263, -1.761); force (1.341, 1.060, 1.499)
H19: at (-2.484, 2.841, -1.919); force (0.603, -1.978, -0.003)
H20: at (-0.925, 4.377, -0.958); force (-1.150, 1.485, -0.280)
H21: at (1.101, 3.914, 0.199); force (-0.705, -1.523, 0.326)
H22: at (1.567, 1.480, 0.584); force (0.348, -0.208, -1.414)
H23: at (-0.029, -0.521, 1.717); force (0.200, 0.214, -0.215)
H24: at (-1.601, -2.461, 2.112); force (-0.312, -0.294, 1.832)
H25: at (-2.296, -1.261, 0.824); force (0.390, -0.669, 1.149)

CCCC(=O)OC(=O)Cc1cccs1

Energy above the relaxed shape: 1.390 eV

C1: at (-1.862, -2.030, 0.164); force (1.295, 3.301, 0.597)
C2: at (-1.932, -1.323, 1.573); force (1.024, -1.344, -0.975)
C3: at (-1.181, -0.030, 1.658); force (-2.955, 3.737, -0.860)
C4: at (0.266, 0.053, 1.578); force (0.421, -2.785, 0.177)
O5: at (0.900, -0.973, 1.549); force (0.984, -0.366, -0.283)
O6: at (0.830, 1.236, 1.649); force (-0.381, 1.020, -0.513)
C7: at (2.177, 1.437, 1.264); force (-1.402, 0.509, 0.971)
O8: at (2.737, 2.158, 2.019); force (1.351, 0.168, -0.381)
C9: at (2.601, 0.864, -0.053); force (-3.310, -1.649, 0.389)
C10: at (1.439, 0.898, -1.135); force (3.235, 1.551, 2.457)
C11: at (0.882, -0.182, -1.671); force (-1.722, -1.624, -0.872)
C12: at (-0.138, 0.170, -2.617); force (1.152, 4.374, -0.422)
C13: at (-0.173, 1.603, -2.865); force (1.600, -3.313, 2.811)
S14: at (0.917, 2.451, -1.745); force (-0.705, -1.926, -0.869)
H15: at (-0.798, -2.250, -0.046); force (-0.610, 0.393, -0.281)
H16: at (-2.359, -1.362, -0.596); force (0.852, -0.672, 0.552)
H17: at (-2.357, -2.924, 0.174); force (-1.422, -2.301, 0.155)
H18: at (-2.967, -1.206, 1.854); force (-0.205, 0.322, 0.144)
H19: at (-1.451, -1.956, 2.306); force (-0.138, -0.599, 0.204)
H20: at (-1.599, 0.693, 0.889); force (0.562, -0.729, 0.252)
H21: at (-1.507, 0.570, 2.525); force (0.276, -0.474, 0.229)
H22: at (2.921, -0.156, 0.211); force (-0.459, 0.042, -0.508)
H23: at (3.448, 1.360, -0.305); force (2.380, 1.689, -1.149)
H24: at (1.090, -1.231, -1.376); force (-0.021, 1.029, -0.178)
H25: at (-0.705, -0.459, -3.227); force (-0.751, -1.082, -0.572)
H26: at (-0.800, 2.166, -3.467); force (-1.050, 0.729, -1.079)